Geometry, computed (isolated molecules, Å, at the energy minimum)

17
C8H5FN2O
O 0.0872 1.1089 1.7473
C -1.6886 -2.0871 -1.5546
N -1.3886 -0.7228 0.3812
C 0.9938 2.0022 2.2062
F -3.1849 -2.0437 0.2381
H 2.8600 2.8123 1.4342
H -0.1193 -1.8749 -3.0060
H -2.2801 -2.8129 -2.0875
H 0.7813 2.4309 3.1678
H 2.2762 1.1474 -0.6782
N 0.2251 -0.6664 -1.3789
C -0.2558 -0.2872 -0.1918
C 1.7124 1.3042 0.2230
C 2.0103 2.1640 1.3190
C -2.0621 -1.6004 -0.3119
C 0.5364 0.6895 0.5357
C -0.5033 -1.5640 -2.0437
SMILES: Fc1ccnc(-c2ccco2)n1

15
C5H6N2O2
H -1.3820 1.2444 -1.2764
C -0.4503 0.7498 -1.0677
H -0.8848 -1.9031 0.9773
H -2.1332 -0.7177 0.4841
C 1.2418 -0.5229 -0.2895
N 0.6974 1.0682 -1.7320
N -0.9911 -0.1836 2.1367
H 0.7679 1.7522 -2.4607
C -0.1476 -0.2403 -0.1625
O -0.1640 -0.6292 2.9159
C 1.7337 0.3009 -1.2685
C -1.1026 -0.8559 0.7931
H 1.8053 -1.2413 0.2799
O -1.7149 0.7771 2.3433
H 2.7242 0.4014 -1.6730
SMILES: O=[N+]([O-])Cc1cc[nH]c1

20
C6H8NO4P
O 0.2796 -0.6514 -1.4658
H 0.9176 -1.5522 0.2999
H 1.6228 3.5470 1.7772
H -0.2667 -3.8606 -1.9417
O 0.1588 -3.0156 -2.1102
H -1.9695 1.6870 2.4619
H -1.3273 -0.2751 1.0749
C 1.4406 1.6365 0.8074
H 2.0872 -0.5129 -0.5347
P -0.7590 -1.8092 -1.6675
C 0.6091 0.5437 0.6045
O -1.6475 -2.0916 -0.5462
H 2.4229 1.6791 0.3569
C 0.9907 2.6858 1.6032
H -2.2874 -0.9218 -2.8451
N -0.2076 2.7095 2.1865
O -1.4644 -1.3889 -3.0110
C -1.0006 1.6519 1.9809
C -0.6450 0.5536 1.2105
C 1.0457 -0.6148 -0.2416
SMILES: O=P(O)(O)OCc1ccncc1

43
C15H22N2O4
C 1.1930 -2.2593 4.0488
C -1.8593 0.5922 1.8832
H -2.8687 1.0040 1.8474
C 1.2151 -0.1402 0.9123
H -1.4697 2.0315 0.3799
O -0.1010 0.2546 -2.3268
H 2.2651 0.1153 1.0595
H 1.8265 2.9737 3.4184
C -0.0350 -0.8225 -3.2364
O 2.9293 -1.0385 2.9539
C -1.0978 1.0388 0.6467
C 0.9602 1.5948 -0.6463
H 1.4318 -1.8224 5.0154
H 0.1173 -2.4008 3.9670
H 0.2074 3.1544 1.6679
H -1.3725 0.3864 -0.1829
H 0.3316 2.3352 -1.1398
H -3.6205 0.2486 -6.0627
C -1.7886 0.3502 -4.7905
O -2.9926 -1.4760 -5.1450
H -2.5864 -1.0965 2.5652
H 2.2586 1.2472 2.9265
C -1.2492 -0.7684 -4.0969
N 0.8547 -0.9680 2.0335
C -2.8687 -0.1676 -5.4164
H 1.9604 2.0154 -0.5343
C 0.7663 2.2274 1.7733
C 1.0378 0.3062 -1.4738
H -1.4282 1.3614 -4.7984
H 0.1089 -1.3707 -0.4762
H 0.8679 -0.7320 -3.8529
H 1.6874 -3.2267 3.9896
H -0.0043 -1.7886 -2.7264
C 1.7512 -1.3673 2.9662
N -1.9567 -1.8502 -4.2954
C 1.0615 -0.8386 -0.4436
H -0.1079 -1.2640 2.1103
C 0.4378 1.1816 0.7461
H 1.8576 -1.5616 -0.6111
H -1.3699 0.9493 2.7930
H 1.9343 0.2979 -2.1022
O -1.9476 -0.8409 1.8977
C 1.6628 2.1345 2.7564
SMILES: C=C[C@@]1(CCO)C[C@H](OCc2ccon2)C[C@@H]1NC(C)=O

22
C6H14ClN
H -0.7009 2.9524 0.5511
Cl 0.6576 2.2818 -1.9282
H -2.1168 1.8732 -1.1964
H 0.7770 -0.4734 -1.5392
C -0.1270 1.2598 -0.6518
C -0.1129 2.0417 0.6468
H -2.0154 0.3141 -0.3594
C 1.1471 -1.2275 1.4909
C -1.5412 0.9543 -1.1034
C 0.7273 -0.0053 -0.5520
H 1.7452 0.2901 -0.2883
H 0.4967 -2.7422 -0.6412
H -1.5415 0.4460 -2.0665
H -0.7739 -2.7759 0.5974
C -0.3037 -2.1564 -0.1648
H 2.0461 -1.7364 1.1127
H 1.4547 -0.3053 1.9806
H -1.0507 -1.9219 -0.9205
H -0.5433 1.4201 1.4320
N 0.1903 -0.9324 0.4400
H 0.9050 2.3126 0.9235
H 0.6804 -1.8694 2.2368
SMILES: CN(C)CC(C)(C)Cl